## Calculated bond strengths (gas phase, 298.15 K, from a machine-learned potential, ±2 kJ/mol)

### C#CC1CCN(NC(C)=O)CC1

| bond | radicals formed | bond dissociation enthalpy (kJ/mol) |
| --- | --- | --- |
| C-H | [C]#CC1CCN(NC(C)=O)CC1 + [H] | 557.0 |
| C-C | [C]#C + CC(=O)NN1CC[CH]CC1 | 520.5 |
| C-H | C#CC1[CH]CN(NC(C)=O)CC1 + [H] | 425.1 |
| C-H | C#CC1CCN(NC([CH2])=O)CC1 + [H] | 411.2 |
| C-H | C#CC1C[CH]N(NC(C)=O)CC1 + [H] | 392.8 |
| C-H | C#C[C]1CCN(NC(C)=O)CC1 + [H] | 367.0 |
| C-C | C#CC1CCN(N[C]=O)CC1 + [CH3] | 365.7 |
| N-H | C#CC1CCN([N]C(C)=O)CC1 + [H] | 354.5 |
| C-N | C#CC1CCN([NH])CC1 + C[C]=O | 318.9 |
| N-N | C#CC1CC[N]CC1 + CC([NH])=O | 303.3 |

### C#CC1CCN(OC(C)=O)CC1

| bond | radicals formed | bond dissociation enthalpy (kJ/mol) |
| --- | --- | --- |
| C-H | [C]#CC1CCN(OC(C)=O)CC1 + [H] | 556.9 |
| C-C | [C]#C + CC(=O)ON1CC[CH]CC1 | 517.3 |
| C-H | C#CC1[CH]CN(OC(C)=O)CC1 + [H] | 421.8 |
| C-H | C#CC1CCN(OC([CH2])=O)CC1 + [H] | 408.8 |
| C-H | C#CC1C[CH]N(OC(C)=O)CC1 + [H] | 395.4 |
| C-C | C#CC1CCN(O[C]=O)CC1 + [CH3] | 382.6 |
| C-H | C#C[C]1CCN(OC(C)=O)CC1 + [H] | 366.7 |
| C-O | C#CC1CCN([O])CC1 + C[C]=O | 275.0 |
| N-O | C#CC1CC[N]CC1 + CC([O])=O | 227.2 |

### C#CC1CCN(S)CC1

| bond | radicals formed | bond dissociation enthalpy (kJ/mol) |
| --- | --- | --- |
| C-H | [C]#CC1CCN(S)CC1 + [H] | 556.6 |
| C-C | [C]#C + SN1CC[CH]CC1 | 520.3 |
| C-H | C#CC1[CH]CN(S)CC1 + [H] | 425.0 |
| C-H | C#CC1C[CH]N(S)CC1 + [H] | 391.6 |
| C-H | C#C[C]1CCN(S)CC1 + [H] | 366.0 |
| S-H | C#CC1CCN([S])CC1 + [H] | 294.2 |
| N-S | C#CC1CC[N]CC1 + [SH] | 264.2 |

### C#CC1CCN(SC)CC1

| bond | radicals formed | bond dissociation enthalpy (kJ/mol) |
| --- | --- | --- |
| C-H | [C]#CC1CCN(SC)CC1 + [H] | 555.9 |
| C-C | [C]#C + CSN1CC[CH]CC1 | 520.9 |
| C-H | C#CC1[CH]CN(SC)CC1 + [H] | 425.4 |
| C-H | C#CC1CCN(S[CH2])CC1 + [H] | 393.6 |
| C-H | C#CC1C[CH]N(SC)CC1 + [H] | 388.2 |
| C-H | C#C[C]1CCN(SC)CC1 + [H] | 366.0 |
| N-S | C#CC1CC[N]CC1 + C[S] | 260.9 |
| C-S | C#CC1CCN([S])CC1 + [CH3] | 241.8 |